Tautomeric equilibria, calculated (gas phase, 298.15 K, ±0.013 to 0.03 eV):

| tautomer A | tautomer B | ΔH (A to B) (eV) | ΔG (A to B) (eV) |
| --- | --- | --- | --- |
| CC(=O)NCOCC(F)F | C=C(O)NCOCC(F)F | 1.056 | 1.084 |
| CC(=O)NCOCC(F)F | CC(O)=NCOCC(F)F | 0.531 | 0.577 |
| CC(=O)NN1CCC(S)CC1 | C=C(O)NN1CCC(S)CC1 | 0.886 | 0.901 |
| CC(=O)NN1CCC(S)CC1 | CC(O)=NN1CCC(S)CC1 | 0.138 | 0.142 |
| NC(C(=O)O)C(=O)OCCO | NC(C(=O)OCCO)=C(O)O | 0.354 | 0.365 |
| NC(C(=O)O)C(=O)OCCO | N=C(C(=O)O)C(O)OCCO | 0.928 | 0.933 |
| NC(C(=O)O)C(=O)OCCO | NC(C(=O)O)=C(O)OCCO | 0.717 | 0.712 |
| NC(C(=O)O)C(=O)OCCO | N=C(C(=O)OCCO)C(O)O | 0.960 | 0.925 |
| C#CCOc1cccc(C(C)=O)c1 | C#CCOc1cccc(C(=C)O)c1 | 0.550 | 0.565 |
| CN(C)COCC=O | CN(C)COC=CO | 0.223 | 0.202 |
| O=[N+]([O-])CCBr | [O-][N+](O)=CCBr | 0.472 | 0.461 |
| O=CCNS(=O)(=O)c1cccc(CO)c1 | O=S(=O)(NC=CO)c1cccc(CO)c1 | 0.183 | 0.205 |
| C#CCC(=O)N(C)CC#N | C#CC=C(O)N(C)CC#N | 0.569 | 0.608 |